Calculated positions (Å) and forces (eV/Å, ±0.009), a distorted molecule. Atoms in the order of the SMILES, hydrogens last

C[S@](=O)CC[C@H](Cl)c1ccc(F)cc1

Energy above the relaxed shape: 0.227 eV

atom	x (Å)	y (Å)	z (Å)	Fx (eV/Å)	Fy (eV/Å)	Fz (eV/Å)
C1	-1.585	-3.249	-1.547	0.841	5.154	-2.072
S2	-0.111	-2.660	-0.656	-0.147	-0.464	0.092
O3	-0.558	-2.457	0.748	0.037	0.065	0.077
C4	0.124	-1.032	-1.415	-0.236	-0.086	-0.119
C5	-1.006	-0.020	-1.270	-0.008	0.016	-0.029
C6	-1.220	0.469	0.161	-0.001	0.000	-0.016
Cl7	-2.582	1.650	0.121	-0.007	0.006	0.002
C8	0.009	1.092	0.761	-0.006	-0.001	0.007
C9	0.700	0.406	1.757	0.026	0.028	0.003
C10	1.874	0.927	2.294	-0.014	-0.003	-0.008
C11	2.336	2.138	1.817	-0.002	-0.006	-0.008
F12	3.466	2.651	2.329	0.015	0.005	0.009
C13	1.674	2.846	0.828	-0.024	0.011	-0.011
C14	0.505	2.313	0.303	0.013	0.009	-0.009
H15	-1.798	-4.176	-1.240	-0.763	-3.351	1.104
H16	-1.345	-3.171	-2.641	-0.243	-0.410	0.903
H17	-2.397	-2.505	-1.343	0.511	-0.879	0.002
H18	0.335	-1.237	-2.467	0.000	0.011	-0.008
H19	1.042	-0.657	-0.961	0.010	-0.055	0.040
H20	-1.945	-0.422	-1.651	0.011	0.000	0.003
H21	-0.762	0.843	-1.894	-0.007	0.001	0.012
H22	-1.557	-0.347	0.790	-0.002	-0.009	0.006
H23	0.328	-0.550	2.098	-0.010	-0.024	0.009
H24	2.422	0.410	3.067	0.008	-0.006	0.013
H25	2.068	3.794	0.493	-0.001	-0.008	0.002
H26	-0.039	2.863	-0.454	-0.001	-0.002	0.001